Relaxed molecules: computed positions (nm); atoms in no particular order

atom  x (nm)   y (nm)   z (nm)
C1    -0.1607  0.0664   -0.1267
C2    0.0889   0.0425   0.1482
H3    -0.0185  -0.0173  -0.5372
C4    0.1235   -0.0870  0.3709
C5    -0.0251  0.0410   0.0780
C6    -0.0703  0.0356   -0.3482
C7    -0.1775  0.0659   -0.2644
H8    0.1375   -0.0187  -0.3540
N9    -0.0845  0.0396   -0.4869
H10   0.1876   -0.0812  0.4575
C11   -0.0121  -0.0202  0.3789
H12   -0.1190  0.0432   0.1324
H13   0.1449   0.1279   0.3404
H14   0.1657   -0.0191  -0.1112
H15   -0.1785  0.0241   -0.5194
H16   -0.0384  0.0251   0.4731
C17   -0.0373  0.0381   -0.0678
C18   0.0694   0.0071   -0.1529
H19   -0.0926  -0.0703  0.3272
C20   0.0948   0.0428   0.2961
N21   0.1474   -0.3062  0.2343
H22   -0.2742  0.0890   -0.3073
C23   0.1362   -0.2086  0.2954
H24   0.1844   0.0444   0.0970
C25   0.0536   0.0061   -0.2903
H26   -0.2454  0.0895   -0.0633

Bonds of each atom but hydrogen, with their lengths:
C1: C7 0.1387, C17 0.1396, H26 0.1083
C2: C5 0.1339, C20 0.1480, H24 0.1084
C4: H10 0.1079, C11 0.1514, C20 0.1525, C23 0.1437
C5: C2 0.1339, H12 0.1085, C17 0.1463
C6: C7 0.1394, N9 0.1395, C25 0.1399
C7: C1 0.1387, C6 0.1394, H22 0.1083
N9: H3 0.1006, C6 0.1395, H15 0.1007
C11: C4 0.1514, H16 0.1078, H19 0.1080, C20 0.1492
C17: C1 0.1396, C5 0.1463, C18 0.1400
C18: H14 0.1082, C17 0.1400, C25 0.1383
C20: C2 0.1480, C4 0.1525, C11 0.1492, H13 0.1082
N21: C23 0.1157
C23: C4 0.1437, N21 0.1157
C25: C6 0.1399, H8 0.1082, C18 0.1383

Double bond: C2=C5
Triple bond: N21#C23
Aromatic bonds: C1:C7, C1:C17, C6:C7, C6:C25, C17:C18, C18:C25

SMILES: N#C[C@@H]1C[C@@H]1/C=C/c1ccc(N)cc1

Atoms in the order of the SMILES: N21, C23, C4, C11, C20, C2, C5, C17, C1, C7, C6, N9, C25, C18

---

atom  x (nm)   y (nm)   z (nm)
H1    0.2214   -0.0954  0.1718
H2    0.2123   0.1506   -0.1012
C3    -0.2289  -0.0979  0.0368
N4    0.2353   -0.0404  0.0889
H5    -0.0068  0.2031   -0.2087
H6    -0.2990  -0.1011  -0.0462
H7    -0.2068  -0.1982  0.0724
H8    -0.2756  -0.0427  0.1184
C9    0.1216   0.0993   -0.0726
N10   -0.1134  0.0644   -0.0996
N11   0.0087   -0.0634  0.0602
C12   -0.1031  -0.0283  -0.0045
C13   0.1208   -0.0002  0.0260
H14   0.3130   0.0230   0.0900
C15   0.0005   0.1272   -0.1317

Bonds of each atom but hydrogen, with their lengths:
C3: H6 0.1087, H7 0.1087, H8 0.1090, C12 0.1496
N4: H1 0.1005, C13 0.1367, H14 0.1003
C9: H2 0.1081, C13 0.1401, C15 0.1376
N10: C12 0.1332, C15 0.1340
N11: C12 0.1339, C13 0.1332
C12: C3 0.1496, N10 0.1332, N11 0.1339
C13: N4 0.1367, C9 0.1401, N11 0.1332
C15: H5 0.1084, C9 0.1376, N10 0.1340

Aromatic bonds: C9:C13, C9:C15, N10:C12, N10:C15, N11:C12, N11:C13

SMILES: Cc1nccc(N)n1

Atoms in the order of the SMILES: C3, C12, N10, C15, C9, C13, N4, N11

---

atom  x (nm)   y (nm)   z (nm)
H1    0.0326   -0.2033  0.0351
C2    -0.1254  0.0805   0.1533
H3    -0.0442  -0.1969  -0.1242
H4    -0.0650  0.0489   -0.1076
C5    -0.0392  -0.1495  -0.0266
C6    0.0021   -0.0047  -0.0401
O7    0.1691   0.1290   -0.1259
O8    0.1321   -0.0085  -0.0969
N9    -0.2323  0.0880   0.1966
H10   0.0722   0.0130   0.1627
H11   0.1779   0.1236   -0.2216
H12   -0.1372  -0.1555  0.0205
C13   0.0076   0.0681   0.0944
H14   0.0497   0.1674   0.0803

Bonds of each atom but hydrogen, with their lengths:
C2: N9 0.1156, C13 0.1460
C5: H1 0.1089, H3 0.1086, C6 0.1512, H12 0.1089
C6: H4 0.1092, C5 0.1512, O8 0.1419, C13 0.1530
O7: O8 0.1453, H11 0.0963
O8: C6 0.1419, O7 0.1453
N9: C2 0.1156
C13: C2 0.1460, C6 0.1530, H10 0.1090, H14 0.1088

Triple bond: C2#N9

SMILES: C[C@@H](CC#N)OO

Atoms in the order of the SMILES: C5, C6, C13, C2, N9, O8, O7

---

atom  x (nm)   y (nm)   z (nm)
H1    -0.0966  0.0001   0.0755
H2    -0.0438  -0.2066  0.3973
C3    0.2058   0.0366   0.1153
C4    0.0069   0.0662   -0.0999
H5    -0.1554  0.4282   -0.0659
C6    -0.1085  0.3315   -0.0776
H7    0.0961   0.1092   -0.2903
H8    0.0262   0.0166   0.3057
O9    -0.1910  -0.2448  -0.4246
H10   -0.0184  -0.2168  0.2228
H11   -0.1587  0.2590   -0.1400
H12   0.1765   0.1934   -0.0805
H13   0.1449   -0.0465  0.4178
N14   -0.2097  -0.2335  -0.3043
C15   -0.0457  -0.0506  -0.3049
C16   -0.0835  -0.0143  -0.0308
H17   0.2825   0.0378   0.0385
O18   0.1126   0.1366   0.1065
C19   0.0822   0.1749   -0.0274
C20   -0.1549  -0.1130  -0.0971
H21   0.2857   -0.1244  0.2155
H22   0.0550   0.3786   0.0454
C23   0.0254   0.0472   -0.2366
C24   0.0068   0.3045   -0.0171
C25   -0.1347  -0.1290  -0.2334
C26   0.0309   -0.1993  0.3184
H27   -0.2248  -0.1769  -0.0457
H28   0.1034   -0.2793  0.3333
C29   0.2045   -0.0527  0.2139
C30   0.0994   -0.0628  0.3199
O31   -0.2864  -0.3025  -0.2389
H32   -0.0328  -0.0671  -0.4107

Bonds of each atom but hydrogen, with their lengths:
C3: H17 0.1085, O18 0.1370, C29 0.1330
C4: C16 0.1394, C19 0.1508, C23 0.1392
C6: H5 0.1081, H11 0.1080, C24 0.1330
O9: N14 0.1223
N14: O9 0.1223, C25 0.1469, O31 0.1222
C15: C23 0.1389, C25 0.1385, H32 0.1079
C16: H1 0.1081, C4 0.1394, C20 0.1387
O18: C3 0.1370, C19 0.1425
C19: C4 0.1508, H12 0.1098, O18 0.1425, C24 0.1503
C20: C16 0.1387, C25 0.1387, H27 0.1078
C23: C4 0.1392, H7 0.1083, C15 0.1389
C24: C6 0.1330, C19 0.1503, H22 0.1083
C25: N14 0.1469, C15 0.1385, C20 0.1387
C26: H2 0.1089, H10 0.1090, H28 0.1090, C30 0.1527
C29: C3 0.1330, H21 0.1083, C30 0.1496
C30: H8 0.1089, H13 0.1092, C26 0.1527, C29 0.1496
O31: N14 0.1222

Double bonds: C3=C29, C6=C24, O9=N14
Aromatic bonds: C4:C16, C4:C23, C15:C23, C15:C25, C16:C20, C20:C25

SMILES: C=C[C@@H](O/C=C\CC)c1ccc([N+](=O)[O-])cc1

Atoms in the order of the SMILES: C6, C24, C19, O18, C3, C29, C30, C26, C4, C23, C15, C25, N14, O9, O31, C20, C16